Relaxed molecules: computed positions (Å); atoms in no particular order

atom	x (Å)	y (Å)	z (Å)
H1	0.705	-3.424	-1.109
H2	0.231	4.685	2.341
H3	-0.393	-0.591	-3.178
C4	-0.346	0.195	1.898
C5	1.028	1.301	0.280
C6	0.178	2.542	2.182
H7	-2.028	-2.289	-1.569
H8	-0.155	0.675	-1.961
C9	0.381	0.138	0.704
H10	0.856	3.840	3.754
H11	-0.842	-0.698	2.257
C12	0.265	-0.231	-2.388
C13	0.456	-1.132	-0.033
H14	1.633	1.279	-0.615
H15	0.504	-2.023	0.587
C16	0.924	2.481	1.007
C17	0.089	3.814	2.978
C18	0.440	-1.311	-1.363
H19	1.456	-2.755	-2.571
O20	-0.507	-3.082	-2.749
C21	0.579	-2.701	-1.924
H22	-2.460	-3.582	-2.710
C23	-0.453	1.377	2.617
H24	1.436	3.369	0.655
H25	-0.879	3.902	3.469
H26	-1.579	-3.969	-1.214
H27	-1.035	1.396	3.530
C28	-1.703	-3.232	-2.015
H29	1.219	0.021	-2.857

Bonds of each atom but hydrogen, with their lengths:
C4: C9 1.399, H11 1.083, C23 1.388
C5: C9 1.397, H14 1.081, C16 1.390
C6: C16 1.393, C17 1.503, C23 1.394
C9: C4 1.399, C5 1.397, C13 1.470
C12: H3 1.089, H8 1.086, C18 1.499, H29 1.093
C13: C9 1.470, H15 1.087, C18 1.342
C16: C5 1.390, C6 1.393, H24 1.084
C17: H2 1.088, C6 1.503, H10 1.091, H25 1.089
C18: C12 1.499, C13 1.342, C21 1.505
O20: C21 1.416, C28 1.411
C21: H1 1.097, C18 1.505, H19 1.091, O20 1.416
C23: C4 1.388, C6 1.394, H27 1.083
C28: H7 1.093, O20 1.411, H22 1.086, H26 1.096

Double bond: C13=C18
Aromatic bonds: C4:C9, C4:C23, C5:C9, C5:C16, C6:C16, C6:C23

C18=C13 E: C21 and C9 on opposite sides

SMILES: COC/C(C)=C/c1ccc(C)cc1

Atoms in the order of the SMILES: C28, O20, C21, C18, C12, C13, C9, C4, C23, C6, C17, C16, C5

atom	x (Å)	y (Å)	z (Å)
O1	-0.287	-1.156	0.108
C2	0.777	-0.473	0.588
F3	2.144	1.344	0.976
H4	-1.631	0.411	-0.028
C5	-1.207	-0.387	-0.641
H6	-0.723	0.047	-1.517
H7	0.437	1.548	-0.110
H8	-1.993	-1.064	-0.954
C9	1.027	0.824	0.424
H10	1.455	-1.096	1.151

Bonds of each atom but hydrogen, with their lengths:
O1: C2 1.352, C5 1.414
C2: O1 1.352, C9 1.331, H10 1.079
F3: C9 1.350
C5: O1 1.414, H4 1.092, H6 1.091, H8 1.084
C9: C2 1.331, F3 1.350, H7 1.076

Double bond: C2=C9

C2=C9 E: O1 and F3 on opposite sides

SMILES: CO/C=C/F

Atoms in the order of the SMILES: C5, O1, C2, C9, F3